# Heats of reaction, computed (isolated molecules, 298.15 K, ±2 kJ/mol)

| reaction | type | heat of reaction (kJ/mol) | ΔG (kJ/mol) | log10 K |
| --- | --- | --- | --- | --- |
| N=C=NCCC(=O)O + methane (C) ⇌ propionic acid (CCC(=O)O) + CN=C=N | exchange of groups with methane | 20 | 8 | -1.3 |
| N=C=NCCC(=O)O + methane (C) ⇌ acetic acid (CC(=O)O) + CCN=C=N | exchange of groups with methane | 13 | 0 | -0.1 |
| N=C=NCCC(=O)O + methylamine (CN) ⇌ CNC(=O)CCN=C=N + water (O) | condensation of the acid with methylamine | -28 | -25 | 4.5 |
| N=C=NCCC(=O)O + methanol (CO) ⇌ COC(=O)CCN=C=N + water (O) | esterification with methanol | -21 | -16 | 2.7 |
| N=C=NCCC(=O)O ⇌ CCN=C=N + carbon dioxide (O=C=O) | loss of carbon dioxide | -25 | -71 | 12.5 |
| N=C=NCCC(=O)O + chlorine (ClCl) ⇌ N=C=NCC(Cl)C(=O)O + hydrogen chloride (Cl) | chlorination of a saturated carbon | -99 | -98 | 17.2 |
| N=C=NCCC(=O)O + chlorine (ClCl) ⇌ N=C=NC(Cl)CC(=O)O + hydrogen chloride (Cl) | chlorination of a saturated carbon | -121 | -118 | 20.8 |
| N=C=NCCCl + chlorine (ClCl) ⇌ N=C=NC(Cl)CCl + hydrogen chloride (Cl) | chlorination of a saturated carbon | -119 | -117 | 20.5 |
| N=C=NCCCl + water (O) ⇌ N=C=NCCO + hydrogen chloride (Cl) | exchange of chlorine for hydroxyl | 25 | 27 | -4.7 |
| N=C=NCCCl ⇌ C=CN=C=N + hydrogen chloride (Cl) | loss of hydrogen chloride | 51 | 7 | -1.2 |
| N=C=NCCCl + chlorine (ClCl) ⇌ N=C=NCC(Cl)Cl + hydrogen chloride (Cl) | chlorination of a saturated carbon | -111 | -109 | 19.1 |
| N=C=NCCCl + methane (C) ⇌ chloroethane (CCCl) + CN=C=N | exchange of groups with methane | 17 | 7 | -1.2 |
| N=C=NCCCl + methane (C) ⇌ CCN=C=N + chloromethane (CCl) | exchange of groups with methane | 18 | 12 | -2.0 |
| N=C=NCCF + methane (C) ⇌ CCN=C=N + fluoromethane (CF) | exchange of groups with methane | 23 | 17 | -3.0 |
| N=C=NCCF + chlorine (ClCl) ⇌ N=C=NC(Cl)CF + hydrogen chloride (Cl) | chlorination of a saturated carbon | -120 | -118 | 20.6 |
| N=C=NCCF + methane (C) ⇌ CCF + CN=C=N | exchange of groups with methane | 15 | 5 | -0.9 |
| N=C=NCCF + chlorine (ClCl) ⇌ N=C=NCC(F)Cl + hydrogen chloride (Cl) | chlorination of a saturated carbon | -127 | -125 | 21.9 |
| N=C=NCCN + chlorine (ClCl) ⇌ N=C=NC(Cl)CN + hydrogen chloride (Cl) | chlorination of a saturated carbon | -134 | -130 | 22.8 |
| N=C=NCCN + chlorine (ClCl) ⇌ N=C=NCC(N)Cl + hydrogen chloride (Cl) | chlorination of a saturated carbon | -131 | -131 | 22.9 |
| N=C=NCCN + methane (C) ⇌ ethylamine (CCN) + CN=C=N | exchange of groups with methane | 23 | 13 | -2.3 |
| N=C=NCCN + methane (C) ⇌ CCN=C=N + methylamine (CN) | exchange of groups with methane | 23 | 14 | -2.4 |
| N=C=NCCl + water (O) ⇌ N=C=NCO + hydrogen chloride (Cl) | exchange of chlorine for hydroxyl | 12 | 13 | -2.4 |
| N=C=NCCl + chlorine (ClCl) ⇌ N=C=NC(Cl)Cl + hydrogen chloride (Cl) | chlorination of a saturated carbon | -106 | -104 | 18.2 |
| N=C=NCF + chlorine (ClCl) ⇌ N=C=NC(F)Cl + hydrogen chloride (Cl) | chlorination of a saturated carbon | -121 | -118 | 20.8 |